**Calculated conformers (isolated molecules, atoms numbered as in the SMILES, hydrogens last, ±0.1 kcal/mol)**

C[Si](C)(C)[C@H]1CN[C@H]2OC[C@](Cl)(CO)[C@@H]21

conformer	shape	relative energy (kcal/mol)
1	C1-Si2-C5-C6 172°; C10-C11-C13-O14 -177°; C11-C13-O14-H34 -59°	0.00
2	C1-Si2-C5-C6 173°; C10-C11-C13-O14 -61°; C11-C13-O14-H34 174°	1.90
3	C1-Si2-C5-C6 172°; C10-C11-C13-O14 54°; C11-C13-O14-H34 170°	2.68
4	C1-Si2-C5-C6 172°; C10-C11-C13-O14 -60°; C11-C13-O14-H34 173°	2.97

C[Si](C)(C)[C@H]1CN[C@H]2OC[C@@](Cl)(CO)[C@H]21

conformer	shape	relative energy (kcal/mol)
1	C1-Si2-C5-C6 57°; C10-C11-C13-O14 37°; C11-C13-O14-H34 51°; hydrogen bond O14-H···N7 1.87 Å	0.00
2	C1-Si2-C5-C6 171°; C10-C11-C13-O14 -66°; C11-C13-O14-H34 -60°	0.76
3	C1-Si2-C5-C6 170°; C10-C11-C13-O14 -179°; C11-C13-O14-H34 58°	3.11

C[Si](C)(C)[C@H]1CN[C@H]2OC[C@@](Cl)(CO)[C@@H]21

conformer	shape	relative energy (kcal/mol)
1	C1-Si2-C5-C6 45°; C10-C11-C13-O14 -58°; C11-C13-O14-H34 -61°	0.00
2	C1-Si2-C5-C6 43°; C10-C11-C13-O14 -58°; C11-C13-O14-H34 -62°	1.65
3	C1-Si2-C5-C6 43°; C10-C11-C13-O14 178°; C11-C13-O14-H34 59°	1.84
4	C1-Si2-C5-C6 179°; C10-C11-C13-O14 68°; C11-C13-O14-H34 -167°	2.55
5	C1-Si2-C5-C6 164°; C10-C11-C13-O14 -56°; C11-C13-O14-H34 -172°	2.68

C[Si](C)(C)[C@H]1CNC[C@H](OCO[C@@]23CCN[C@@H]2C3)C1

conformer	shape	relative energy (kcal/mol)
1	C1-Si2-C5-C6 -57°; C8-C9-O10-C11 55°; C9-O10-C11-O12 -92°; O10-C11-O12-C13 -82°; C11-O12-C13-C14 76°; Si2 on C5 equatorial; O10 on C9 axial	0.00
2	C1-Si2-C5-C6 175°; C8-C9-O10-C11 70°; C9-O10-C11-O12 -87°; O10-C11-O12-C13 -77°; C11-O12-C13-C14 79°; Si2 on C5 equatorial; O10 on C9 axial	1.74
3	C1-Si2-C5-C6 -62°; C8-C9-O10-C11 71°; C9-O10-C11-O12 -85°; O10-C11-O12-C13 -78°; C11-O12-C13-C14 79°; Si2 on C5 equatorial; O10 on C9 axial	1.76
4	C1-Si2-C5-C6 -60°; C8-C9-O10-C11 160°; C9-O10-C11-O12 -104°; O10-C11-O12-C13 72°; C11-O12-C13-C14 70°; Si2 on C5 equatorial; O10 on C9 axial	2.09
5	C1-Si2-C5-C6 175°; C8-C9-O10-C11 82°; C9-O10-C11-O12 73°; O10-C11-O12-C13 64°; C11-O12-C13-C14 -86°; Si2 on C5 equatorial; O10 on C9 axial	2.77